# Calculated reaction enthalpies from bond strengths (isolated molecules, 298.15 K, bond dissociation enthalpies in kcal/mol, ±0.5 kcal/mol)

C#Cc1coc(Cl)n1 + chlorine (ClCl) → C#Cc1nc(Cl)oc1Cl + hydrogen chloride (Cl)
Broken: C-H in C#Cc1coc(Cl)n1 122.5, Cl-Cl in chlorine (ClCl) 57.8
Formed: C-Cl in C#Cc1nc(Cl)oc1Cl 102.1, H-Cl in hydrogen chloride (Cl) 103.0
ΔH = 180.3 - 205.1 = -24.8 kcal/mol